A relaxed molecule, calculated positions (Å). Atoms in the order of the SMILES, hydrogens last

CN(C)c1cccnc1Oc1ccccc1

30
CN(C)c1cccnc1Oc1ccccc1
C 2.215 3.096 -0.573
N 1.464 1.862 -0.670
C 0.924 1.688 -2.014
C 0.560 1.625 0.377
C 0.231 2.569 1.340
C -0.637 2.239 2.385
C -1.158 0.967 2.432
N -0.847 0.027 1.523
C -0.025 0.345 0.555
O 0.349 -0.615 -0.336
C -0.294 -1.844 -0.299
C -1.646 -1.951 -0.588
C -2.228 -3.211 -0.630
C -1.462 -4.349 -0.393
C -0.107 -4.224 -0.113
C 0.484 -2.965 -0.063
H 2.986 3.087 -1.340
H 2.697 3.167 0.401
H 1.594 3.989 -0.726
H 1.747 1.715 -2.726
H 0.424 0.730 -2.100
H 0.219 2.491 -2.268
H 0.643 3.565 1.283
H -0.894 2.969 3.139
H -1.833 0.660 3.218
H -2.232 -1.059 -0.759
H -3.282 -3.304 -0.849
H -1.921 -5.327 -0.427
H 0.494 -5.102 0.068
H 1.535 -2.842 0.154